## Effects of one substituent (calculated, isolated molecules, 298.15 K, machine-learned potential, ±0.03 eV)

### Bond dissociation enthalpy

substituent	molecule	product	bond dissociation enthalpy (eV)
methyl	Cc1ccc2c(N(C)C)c[nH]c2c1	Cc1[c]cc2c(N(C)C)c[nH]c2c1 + [H]	4.894
H	CN(C)c1c[nH]c2ccccc12	CN(C)c1c[nH]c2cc[c]cc12 + [H]	4.901
methylthio	CSc1ccc2c(N(C)C)c[nH]c2c1	CSc1[c]cc2c(N(C)C)c[nH]c2c1 + [H]	4.928
acetamido	CC(=O)Nc1ccc2c(N(C)C)c[nH]c2c1	CC(=O)Nc1[c]cc2c(N(C)C)c[nH]c2c1 + [H]	4.911
carboxy	CN(C)c1c[nH]c2cc(C(=O)O)ccc12	CN(C)c1c[nH]c2cc(C(=O)O)[c]cc12 + [H]	4.949
methoxy	COc1ccc2c(N(C)C)c[nH]c2c1	COc1[c]cc2c(N(C)C)c[nH]c2c1 + [H]	4.914
amino	CN(C)c1c[nH]c2cc(N)ccc12	CN(C)c1c[nH]c2cc(N)[c]cc12 + [H]	4.923
vinyl	C=Cc1ccc2c(N(C)C)c[nH]c2c1	C=Cc1[c]cc2c(N(C)C)c[nH]c2c1 + [H]	4.878
carbamoyl	CN(C)c1c[nH]c2cc(C(N)=O)ccc12	CN(C)c1c[nH]c2cc(C(N)=O)[c]cc12 + [H]	4.817
acetyl	CC(=O)c1ccc2c(N(C)C)c[nH]c2c1	CC(=O)c1[c]cc2c(N(C)C)c[nH]c2c1 + [H]	4.865
isopropyl	CC(C)c1ccc2c(N(C)C)c[nH]c2c1	CC(C)c1[c]cc2c(N(C)C)c[nH]c2c1 + [H]	4.893
dimethylamino	CN(C)c1ccc2c(N(C)C)c[nH]c2c1	CN(C)c1[c]cc2c(N(C)C)c[nH]c2c1 + [H]	4.822

### Hydrogenation of the C#C bond to C=C with [H][H]

substituent	molecule	product	reaction enthalpy (eV)
carboxy	CC(=O)OCC#CCC(=O)O	CC(=O)OCC=CCC(=O)O	-1.866
methoxycarbonyl	COC(=O)CC#CCOC(C)=O	COC(=O)CC=CCOC(C)=O	-1.886
methoxy	COCC#CCOC(C)=O	COCC=CCOC(C)=O	-1.861
formyl	CC(=O)OCC#CCC=O	CC(=O)OCC=CCC=O	-1.835
cyano	CC(=O)OCC#CCC#N	CC(=O)OCC=CCC#N	-1.971
aminomethyl	CC(=O)OCC#CCCN	CC(=O)OCC=CCCN	-1.768
H	CC#CCOC(C)=O	CC=CCOC(C)=O	-1.782
amino	CC(=O)OCC#CCN	CC(=O)OCC=CCN	-1.827
bromo	CC(=O)OCC#CCBr	CC(=O)OCC=CCBr	-1.919
fluoro	CC(=O)OCC#CCF	CC(=O)OCC=CCF	-1.917
acetamido	CC(=O)NCC#CCOC(C)=O	CC(=O)NCC=CCOC(C)=O	-1.850
benzyl	CC(=O)OCC#CCCc1ccccc1	CC(=O)OCC=CCCc1ccccc1	-1.786